Distorted molecules, calculated positions (Å) and forces (eV/Å, ±0.009). Atoms in the order of the SMILES, hydrogens last

CO/C=C\C=N/c1ccc(F)cc1:

Energy above the relaxed shape: 0.638 eV

{"atoms": ["C", "O", "C", "C", "C", "N", "C", "C", "C", "C", "F", "C", "C", "H", "H", "H", "H", "H", "H", "H", "H", "H", "H"],
 "positions": [[0.086, 4.455, 1.665], [0.58, 3.131, 1.228], [-0.36, 2.315, 0.822], [-0.014, 1.094, 0.303], [1.323, 0.655, 0.091], [1.693, -0.479, -0.392], [0.735, -1.503, -0.656], [0.61, -1.973, -1.911], [-0.263, -2.992, -2.256], [-1.043, -3.517, -1.142], [-1.891, -4.558, -1.393], [-0.861, -3.127, 0.141], [-0.011, -2.079, 0.405], [0.965, 4.985, 2.045], [-0.386, 4.959, 0.868], [-0.585, 4.309, 2.517], [-1.365, 2.649, 0.939], [-0.898, 0.467, -0.029], [2.078, 1.39, 0.318], [1.195, -1.561, -2.74], [-0.377, -3.339, -3.196], [-1.416, -3.538, 0.915], [0.14, -1.741, 1.421]],
 "forces": [[1.274, -1.734, 1.251], [0.611, 2.649, 0.971], [0.598, -2.194, -0.923], [-3.202, 0.307, -0.049], [0.106, -0.48, -0.285], [0.08, -0.153, 0.013], [0.127, 1.17, 2.986], [0.083, -0.683, -3.069], [-1.346, 0.299, 5.524], [0.95, -0.735, -3.308], [0.273, 0.55, 0.071], [0.292, 0.975, -0.276], [1.162, 0.708, -0.677], [-0.234, -0.099, -0.394], [-0.451, 0.531, -0.886], [-0.101, 0.013, -0.259], [-0.711, 0.016, -0.052], [1.37, 0.692, 0.477], [0.425, -0.031, -0.005], [-0.006, 0.088, 0.563], [-0.371, -1.071, -2.757], [-0.936, -0.909, 1.172], [0.005, 0.091, -0.087]]}

CNC(=O)[C@@H](N)N(C)C:

Energy above the relaxed shape: 5.366 eV

{"atoms": ["C", "N", "C", "O", "C", "N", "N", "C", "C", "H", "H", "H", "H", "H", "H", "H", "H", "H", "H", "H", "H", "H"],
 "positions": [[1.13, 2.848, 0.871], [0.988, 1.586, 0.255], [0.957, 0.498, 0.837], [1.57, 0.353, 1.863], [0.581, -0.791, -0.085], [0.521, -1.836, 0.858], [-0.508, -0.399, -0.745], [-1.865, -0.261, 0.055], [-0.889, -1.492, -1.839], [0.306, 3.095, 1.69], [1.927, 2.751, 1.298], [1.291, 3.732, -0.031], [0.255, 1.415, -0.598], [1.383, -0.931, -0.893], [0.96, -2.674, 0.494], [0.868, -1.747, 1.645], [-2.139, -1.324, 0.654], [-2.55, -0.013, -0.578], [-1.481, 0.494, 0.873], [-1.796, -1.277, -2.463], [-1.08, -2.565, -1.395], [0.058, -1.554, -2.431]],
 "forces": [[-8.366, 3.89, -4.989], [-5.399, 4.246, -8.13], [3.054, -5.936, 1.316], [0.133, -1.205, 2.984], [4.074, 1.542, 3.018], [-4.07, -3.927, -9.564], [-8.104, -1.872, -4.26], [7.559, -3.091, 6.444], [1.088, -0.541, 0.952], [1.443, -0.308, -2.033], [8.969, -0.165, 5.236], [-0.861, -2.487, 2.804], [2.088, 1.3, 1.957], [-0.637, 0.227, 1.287], [-0.434, -0.026, -0.162], [4.105, 2.331, 9.371], [0.786, 2.83, -1.702], [-4.051, 1.917, -3.458], [-1.811, -1.12, -1.377], [1.062, 0.397, 0.681], [0.424, 2.089, -0.344], [-1.051, -0.09, -0.029]]}